Calculated reaction enthalpies from bond strengths (isolated molecules, 298.15 K, bond dissociation enthalpies in kJ/mol, from a machine-learned potential, ±2 kJ/mol)

COc1cccc(C(=O)CO)c1 + C → CCO + COc1cccc(C=O)c1
Broken: C-C in COc1cccc(C(=O)CO)c1 348.0, C-H in C 438.0
Formed: C-C in CCO 363.9, C-H in COc1cccc(C=O)c1 381.8
ΔH = 786.0 - 745.7 = 40.3 kJ/mol